**Electron affinities of radicals, calculated (gas phase, 298.15 K, ±0.5 kcal/mol)**

radical	anion	electron affinity (kcal/mol)
CC1=C[N]N=C1B(O)O	Cc1c[n-]nc1B(O)O	71.7
Cc1c[nH]nc1B([O])O	Cc1c[nH]nc1B([O-])O	70.6
O=C([N]CO)c1cccc(F)c1	O=C([N-]CO)c1cccc(F)c1	78.2
[O]CNC(=O)c1cccc(F)c1	O=C(NC[O-])c1cccc(F)c1	64.9